Conformers (calculated, isolated molecules, atoms numbered as in the SMILES, hydrogens last, from a machine-learned potential, ±0.1 kcal/mol)

CC(=O)N(B(O)O)[C@@H]1C[C@H]2CCO[C@]21N

{"conformer": "1", "shape": "C1-C2-N4-B5 9°; C2-N4-B5-O6 32°; N4-B5-O6-H19 -177°; N4-B5-O7-H20 16°; C2-N4-C8-C9 -135°; hydrogen bond O7-H···N15 1.79 Å", "energy_above_the_lowest_kcal_per_mol": 0.00}
{"conformer": "2", "shape": "C1-C2-N4-B5 170°; C2-N4-B5-O6 -160°; N4-B5-O6-H19 20°; N4-B5-O7-H20 -7°; C2-N4-C8-C9 -140°; hydrogen bond O6-H···N15 1.89 Å; hydrogen bond O7-H···O3 1.79 Å", "energy_above_the_lowest_kcal_per_mol": 1.36}
{"conformer": "3", "shape": "C1-C2-N4-B5 28°; C2-N4-B5-O6 143°; N4-B5-O6-H19 -15°; N4-B5-O7-H20 176°; C2-N4-C8-C9 42°; hydrogen bond N15-H···O3 2.21 Å", "energy_above_the_lowest_kcal_per_mol": 6.98}
{"conformer": "4", "shape": "C1-C2-N4-B5 -10°; C2-N4-B5-O6 -32°; N4-B5-O6-H19 170°; N4-B5-O7-H20 164°; C2-N4-C8-C9 -125°", "energy_above_the_lowest_kcal_per_mol": 8.01}

CC(=O)N(B(O)O)c1nnon1

{"conformer": "1", "shape": "C1-C2-N4-B5 167°; C2-N4-B5-O6 -171°; N4-B5-O6-H16 10°; N4-B5-O7-H17 0°; C2-N4-C8-N9 -45°; hydrogen bond O6-H···N12 2.06 Å; hydrogen bond O7-H···O3 1.80 Å", "energy_above_the_lowest_kcal_per_mol": 0.00}
{"conformer": "2", "shape": "C1-C2-N4-B5 -17°; C2-N4-B5-O6 -162°; N4-B5-O6-H16 10°; N4-B5-O7-H17 -178°; C2-N4-C8-N9 -54°; hydrogen bond O6-H···N12 2.06 Å", "energy_above_the_lowest_kcal_per_mol": 2.29}
{"conformer": "3", "shape": "C1-C2-N4-B5 11°; C2-N4-B5-O6 160°; N4-B5-O6-H16 -12°; N4-B5-O7-H17 178°; C2-N4-C8-N9 -131°; hydrogen bond O6-H···N9 2.01 Å", "energy_above_the_lowest_kcal_per_mol": 3.83}

17
CC(=O)N(B(O)O)c1nnon1 conformer 1, 0.00 kcal/mol
C -1.9470 -0.4876 -0.8888
C -1.2018 0.6586 -0.2636
O -1.7255 1.7447 -0.1274
N 0.1376 0.4579 0.1218
B 1.0395 1.6098 0.4828
O 2.3620 1.4124 0.6650
O 0.5298 2.8378 0.6347
C 0.6248 -0.8341 0.1860
N -0.0569 -1.8882 0.7719
N 0.6942 -2.8896 0.7262
O 1.8901 -2.5123 0.1315
N 1.8078 -1.2042 -0.2134
H -1.3179 -1.0646 -1.5636
H -2.7858 -0.0648 -1.4307
H -2.3179 -1.1566 -0.1159
H 2.6932 0.5503 0.4056
H -0.4261 2.8304 0.4780

17
CC(=O)N(B(O)O)c1nnon1 conformer 2, 2.29 kcal/mol
C 2.2424 -0.9310 0.2573
C 1.3400 0.2625 0.3213
O 1.7279 1.3651 0.6157
N -0.0409 0.0765 0.0162
B -0.6664 -1.0481 -0.6912
O -1.9078 -0.9600 -1.2244
O 0.0212 -2.2132 -0.7983
C -0.8243 1.1787 0.3359
N -0.8445 1.7604 1.5931
N -1.7036 2.6655 1.5688
O -2.2826 2.6916 0.2944
N -1.6869 1.7359 -0.4586
H 3.2164 -0.6144 0.6127
H 1.8545 -1.7448 0.8633
H 2.3176 -1.2985 -0.7628
H -2.2820 -0.0740 -1.2358
H -0.4811 -2.8524 -1.3076

17
CC(=O)N(B(O)O)c1nnon1 conformer 3, 3.83 kcal/mol
C 1.0391 -0.2386 2.2114
C 0.3213 0.6495 1.2399
O -0.0096 1.7738 1.5123
N 0.0135 0.1108 -0.0497
B 0.1169 -1.2911 -0.4814
O -0.5533 -1.7637 -1.5598
O 0.9261 -2.1334 0.2091
C -0.5423 1.0238 -0.9410
N -1.6863 0.7609 -1.6671
N -1.9137 1.7653 -2.3903
O -0.9324 2.6971 -2.1361
N -0.0603 2.1987 -1.2264
H 0.4471 -1.1202 2.4428
H 1.9812 -0.5850 1.7967
H 1.2061 0.3464 3.1087
H -1.2310 -1.1768 -1.9089
H 0.8775 -3.0175 -0.1601

CC(=O)N(B(O)O[Si](C)(C)C)c1nsc(S)n1

{"conformer": "1", "shape": "C1-C2-N4-B5 -179°; C2-N4-B5-O6 0°; N4-B5-O6-H21 0°; N4-B5-O7-Si8 178°; B5-O7-Si8-C9 60°; hydrogen bond O6-H···O3 1.80 Å", "energy_above_the_lowest_kcal_per_mol": 0.00}
{"conformer": "2", "shape": "C1-C2-N4-B5 -180°; C2-N4-B5-O6 -1°; N4-B5-O6-H21 0°; N4-B5-O7-Si8 178°; B5-O7-Si8-C9 -62°; hydrogen bond O6-H···O3 1.81 Å", "energy_above_the_lowest_kcal_per_mol": 0.02}
{"conformer": "3", "shape": "C1-C2-N4-B5 -178°; C2-N4-B5-O6 0°; N4-B5-O6-H21 0°; N4-B5-O7-Si8 -179°; B5-O7-Si8-C9 -60°; hydrogen bond O6-H···O3 1.80 Å", "energy_above_the_lowest_kcal_per_mol": 0.10}
{"conformer": "4", "shape": "C1-C2-N4-B5 -178°; C2-N4-B5-O6 1°; N4-B5-O6-H21 -2°; N4-B5-O7-Si8 -167°; B5-O7-Si8-C9 95°; hydrogen bond O6-H···O3 1.80 Å", "energy_above_the_lowest_kcal_per_mol": 0.74}
{"conformer": "5", "shape": "C1-C2-N4-B5 -172°; C2-N4-B5-O6 -126°; N4-B5-O6-H21 -176°; N4-B5-O7-Si8 3°; B5-O7-Si8-C9 20°", "energy_above_the_lowest_kcal_per_mol": 7.57}

CC(=O)N(C#N)[C@@H]1C[C@](Cc2ccccc2)(C(N)=O)N[C@](O)(S)N1

{"conformer": "1", "shape": "C1-C2-N4-C5 1°; C2-N4-C7-C8 -88°; C8-C9-C10-C11 176°; C9-C10-C11-C12 -97°; C8-C9-C17-N18 -113°", "energy_above_the_lowest_kcal_per_mol": 0.00}
{"conformer": "2", "shape": "C1-C2-N4-C5 -8°; C2-N4-C7-C8 -159°; C8-C9-C10-C11 -53°; C9-C10-C11-C12 79°; C8-C9-C17-N18 66°; N4 on C7 equatorial; C10 on C9 axial; C17 on C9 equatorial; O22 on C21 axial; S23 on C21 equatorial; hydrogen bond N20-H···O19 2.04 Å", "energy_above_the_lowest_kcal_per_mol": 2.72}
{"conformer": "3", "shape": "C1-C2-N4-C5 -12°; C2-N4-C7-C8 -164°; C8-C9-C10-C11 177°; C9-C10-C11-C12 100°; C8-C9-C17-N18 -154°", "energy_above_the_lowest_kcal_per_mol": 4.67}
{"conformer": "4", "shape": "C1-C2-N4-C5 -2°; C2-N4-C7-C8 64°; C8-C9-C10-C11 -66°; C9-C10-C11-C12 95°; C8-C9-C17-N18 25°; hydrogen bond N24-H···O3 2.24 Å", "energy_above_the_lowest_kcal_per_mol": 4.80}
{"conformer": "5", "shape": "C1-C2-N4-C5 -1°; C2-N4-C7-C8 68°; C8-C9-C10-C11 59°; C9-C10-C11-C12 89°; C8-C9-C17-N18 -154°; hydrogen bond N24-H···O3 2.08 Å", "energy_above_the_lowest_kcal_per_mol": 5.25}

CC(=O)N(C#N)c1ncc([C@@H](C)CC(=O)OCP(C)C)[nH]1

{"conformer": "1", "shape": "C1-C2-N4-C5 1°; C2-N4-C7-N8 -170°; C9-C10-C11-C12 -16°; C10-C11-C13-C14 58°; C11-C13-C14-O15 51°; hydrogen bond N21-H···O3 2.07 Å", "energy_above_the_lowest_kcal_per_mol": 0.00}
{"conformer": "2", "shape": "C1-C2-N4-C5 176°; C2-N4-C7-N8 -48°; C9-C10-C11-C12 114°; C10-C11-C13-C14 -70°; C11-C13-C14-O15 11°; hydrogen bond N21-H···O15 1.93 Å", "energy_above_the_lowest_kcal_per_mol": 2.43}
{"conformer": "3", "shape": "C1-C2-N4-C5 0°; C2-N4-C7-N8 -179°; C9-C10-C11-C12 -2°; C10-C11-C13-C14 -47°; C11-C13-C14-O15 99°; hydrogen bond N21-H···O3 2.02 Å", "energy_above_the_lowest_kcal_per_mol": 4.20}
{"conformer": "4", "shape": "C1-C2-N4-C5 0°; C2-N4-C7-N8 -178°; C9-C10-C11-C12 127°; C10-C11-C13-C14 170°; C11-C13-C14-O15 -33°; hydrogen bond N21-H···O3 2.02 Å", "energy_above_the_lowest_kcal_per_mol": 4.23}
{"conformer": "5", "shape": "C1-C2-N4-C5 0°; C2-N4-C7-N8 -178°; C9-C10-C11-C12 125°; C10-C11-C13-C14 169°; C11-C13-C14-O15 -24°; hydrogen bond N21-H···O3 2.02 Å", "energy_above_the_lowest_kcal_per_mol": 4.53}

CC(=O)N(C(=O)[C@@H]1C[C@@H](F)C[C@@H](S(N)(=O)=O)C1)c1cn[nH]c1

{"conformer": "1", "shape": "C1-C2-N4-C5 11°; C2-N4-C5-O6 9°; N4-C5-C7-C8 -163°; C11-C12-S13-N14 -62°; C12-S13-N14-H33 117°; C5 on C7 axial; F10 on C9 equatorial; S13 on C12 equatorial", "energy_above_the_lowest_kcal_per_mol": 0.00}
{"conformer": "2", "shape": "C1-C2-N4-C5 -180°; C2-N4-C5-O6 161°; N4-C5-C7-C8 -61°; C11-C12-S13-N14 -175°; C12-S13-N14-H33 111°; C5 on C7 axial; F10 on C9 equatorial; S13 on C12 equatorial", "energy_above_the_lowest_kcal_per_mol": 0.51}
{"conformer": "3", "shape": "C1-C2-N4-C5 10°; C2-N4-C5-O6 7°; N4-C5-C7-C8 -154°; C11-C12-S13-N14 -29°; C12-S13-N14-H33 -136°; C5 on C7 equatorial; F10 on C9 axial; S13 on C12 axial", "energy_above_the_lowest_kcal_per_mol": 1.94}
{"conformer": "4", "shape": "C1-C2-N4-C5 6°; C2-N4-C5-O6 3°; N4-C5-C7-C8 -157°; C11-C12-S13-N14 -29°; C12-S13-N14-H33 -136°; C5 on C7 equatorial; F10 on C9 axial; S13 on C12 axial", "energy_above_the_lowest_kcal_per_mol": 2.71}
{"conformer": "5", "shape": "C1-C2-N4-C5 20°; C2-N4-C5-O6 -128°; N4-C5-C7-C8 -179°; C11-C12-S13-N14 -64°; C12-S13-N14-H33 -107°; C5 on C7 axial; F10 on C9 equatorial; S13 on C12 equatorial", "energy_above_the_lowest_kcal_per_mol": 5.68}